**Calculated bond dissociation enthalpies (gas phase, 298.15 K, machine-learned potential, ±0.018 eV)**

CSCB(O)O

bond: radicals formed; bond dissociation enthalpy (eV)
B-O: CSC[B]O + [OH] (hydroxyl radical); 6.488
O-H: CSCB([O])O + [H] (hydrogen atom); 4.899
C-B: [CH2]SC + O[B]O; 4.252
C-H: [CH2]SCB(O)O + [H] (hydrogen atom); 4.062
C-H: CS[CH]B(O)O + [H] (hydrogen atom); 3.792
C-S: [CH3] (methyl radical) + OB(O)C[S]; 3.185
C-S: C[S] + [CH2]B(O)O; 3.069

CSCCc1ccccc1

C-H: CSCCc1cc[c]cc1 + [H] (hydrogen atom); 4.894
C-H: CSCCc1c[c]ccc1 + [H] (hydrogen atom); 4.880
C-H: CSCCc1[c]cccc1 + [H] (hydrogen atom); 4.871
C-C: [CH2]CSC + [c]1ccccc1 (phenyl radical); 4.428
C-H: [CH2]SCCc1ccccc1 + [H] (hydrogen atom); 4.058
C-H: CS[CH]Cc1ccccc1 + [H] (hydrogen atom); 4.044
C-H: CSC[CH]c1ccccc1 + [H] (hydrogen atom); 3.775
C-S: [CH3] (methyl radical) + [S]CCc1ccccc1; 3.193
C-S: C[S] + [CH2]Cc1ccccc1; 3.192
C-C: [CH2]SC + [CH2]c1ccccc1 (benzyl radical); 3.037

CSCCl

C-H: [CH2]SCCl + [H] (hydrogen atom); 4.132
C-H: CS[CH]Cl + [H] (hydrogen atom); 4.014
C-Cl: [CH2]SC + [Cl] (chlorine atom); 3.296
C-S: [CH3] (methyl radical) + [S]CCl; 3.268
C-S: C[S] + [CH2]Cl; 3.072

CSCF

C-F: [CH2]SC + [F] (fluorine atom); 4.538
C-H: CS[CH]F + [H] (hydrogen atom); 4.156
C-H: [CH2]SCF + [H] (hydrogen atom); 4.137
C-S: C[S] + [CH2]F; 3.238
C-S: [CH3] (methyl radical) + FC[S]; 3.210

CSCS(C)(=O)=O

C-H: [CH2]S(=O)(=O)CSC + [H] (hydrogen atom); 4.547
C-H: [CH2]SCS(C)(=O)=O + [H] (hydrogen atom); 4.158
C-H: CS[CH]S(C)(=O)=O + [H] (hydrogen atom); 4.055
C-S: [CH3] (methyl radical) + CS(=O)(=O)C[S]; 3.321
C-S: C[S] + [CH2]S(C)(=O)=O; 3.310
C-S: CSC[S](=O)=O + [CH3] (methyl radical); 3.134
C-S: [CH2]SC + C[S](=O)=O; 2.804

CSCS(C)=O

C-H: [CH2]S(=O)CSC + [H] (hydrogen atom); 4.406
C-H: [CH2]SCS(C)=O + [H] (hydrogen atom); 4.120
C-H: CS[CH]S(C)=O + [H] (hydrogen atom); 4.042
C-S: [CH3] (methyl radical) + CS(=O)C[S]; 3.249
C-S: C[S] + [CH2]S(C)=O; 3.183
C-S: CSC[S]=O + [CH3] (methyl radical); 2.392
C-S: [CH2]SC + C[S]=O; 2.033

CSCSC

C-H: [CH2]SCSC + [H] (hydrogen atom); 4.095
C-H: CS[CH]SC + [H] (hydrogen atom); 3.927
C-S: [CH3] (methyl radical) + CSC[S]; 3.217
C-S: C[S] + [CH2]SC; 2.881

CSCSCBr

C-H: [CH2]SCSCBr + [H] (hydrogen atom); 4.110
C-H: CSCS[CH]Br + [H] (hydrogen atom); 4.107
C-H: CS[CH]SCBr + [H] (hydrogen atom); 3.960
C-S: [CH3] (methyl radical) + [S]CSCBr; 3.268
C-S: CSC[S] + [CH2]Br; 3.208
C-S: [CH2]SC + [S]CBr; 3.014
C-S: C[S] + [CH2]SCBr; 2.965
C-Br: [CH2]SCSC + [Br] (bromine atom); 2.766